Computed conformers (gas phase, atoms numbered as in the SMILES, hydrogens last, machine-learned potential, ±0.004 eV)

NCSCc1ccc(Cl)cc1

conformer	shape	ΔE (eV)
1	H12-N1-C2-S3 50°; N1-C2-S3-C4 64°; C2-S3-C4-C5 56°; S3-C4-C5-C6 59°	0.000
2	H12-N1-C2-S3 177°; N1-C2-S3-C4 -61°; C2-S3-C4-C5 -60°; S3-C4-C5-C6 104°	0.004
3	H12-N1-C2-S3 61°; N1-C2-S3-C4 -86°; C2-S3-C4-C5 60°; S3-C4-C5-C6 68°	0.006
4	H12-N1-C2-S3 62°; N1-C2-S3-C4 178°; C2-S3-C4-C5 62°; S3-C4-C5-C6 -111°	0.058
5	H12-N1-C2-S3 -67°; N1-C2-S3-C4 -65°; C2-S3-C4-C5 172°; S3-C4-C5-C6 -89°	0.086

CC(=O)Oc1ccccc1Cl

conformer	shape	ΔE (eV)
1	C1-C2-O4-C5 174°; C2-O4-C5-C6 104°	0.000
2	C1-C2-O4-C5 -4°; C2-O4-C5-C6 101°	0.173